# Enthalpies of isomers, computed (gas phase, 298.15 K)

## C12H17O4P (±0.3 kcal/mol)

| isomer | relative enthalpy (kcal/mol) |
| --- | --- |
| O=P(O)(O)O[C@H]1CCC[C@H]1Cc1ccccc1 | 0.7 |
| O=P(O)(O)O[C@H]1CCC[C@@H]1Cc1ccccc1 | 0.0 |

## C10H12N2O (±0.6 kcal/mol)

| isomer | relative enthalpy (kcal/mol) |
| --- | --- |
| CC(=O)Nc1cccnc1C1CC1 | 8.3 |
| CC(=O)Nc1ncccc1C1CC1 | 6.6 |
| Cc1cc(C(N)=O)cc(C2CC2)n1 | 0.0 |
| C#Cc1nc(O)cc(C(C)(C)C)n1 | 26.9 |
| O=C(Nc1cccnc1)C1CCC1 | 11.3 |
| c1nc2c(c3c1OCN3)CCCC2 | 6.9 |
| C#Cc1cc(O)nc(C(C)(C)C)n1 | 25.8 |
| C=Cc1cc(CO)nc(C2CC2)n1 | 28.5 |

## C7H11BN2O5 (±0.7 kcal/mol)

| isomer | relative enthalpy (kcal/mol) |
| --- | --- |
| CC[C@H](OC(=O)c1onnc1C)B(O)O | 23.6 |
| COC(=O)CCOc1cc(B(O)O)[nH]n1 | 0.0 |

## C8H9F3O2 (±0.2 kcal/mol)

| isomer | relative enthalpy (kcal/mol) |
| --- | --- |
| COC(=O)/C(=C/C(F)(F)F)C1CC1 | 0.2 |
| COC(=O)/C(=C\C(F)(F)F)C1CC1 | 0.0 |

## C7H13FO2Si (±0.2 kcal/mol)

| isomer | relative enthalpy (kcal/mol) |
| --- | --- |
| C[Si](C)(C)COC(=O)/C=C\F | 2.6 |
| C[Si](C)(C)COC(=O)/C=C/F | 0.0 |

## C7H16BNO2 (±0.5 kcal/mol)

| isomer | relative enthalpy (kcal/mol) |
| --- | --- |
| CC(C)[C@H]1CCN[C@@H]1B(O)O | 0.0 |
| OB(O)[C@H]1CCCCCNC1 | 7.7 |
| OB(O)[C@H]1CCCCNCC1 | 11.1 |
| OB(O)[C@H]1CCCCCCN1 | 12.2 |
| C[C@H]1CCNC[C@@H](B(O)O)C1 | 2.1 |